Geometry (calculated, isolated molecules, Å, at the energy minimum)

**CC(C)N(N)[C@@H]1CCCN(C[C@@]2(C(N)=O)CC[C@@H](B(O)O)O2)C1, C14H29BN4O4**

Rotational constants (GHz): 0.407, 0.149, 0.135

52
CC(C)N(N)[C@@H]1CCCN(C[C@@]2(C(N)=O)CC[C@@H](B(O)O)O2)C1 C14H29BN4O4
H 0.3666 -0.6836 -1.3329
C 0.0721 0.3531 -1.1789
H -2.6470 -2.5361 -3.3115
O -0.3385 -0.8567 1.9114
H 0.3511 0.9249 -2.0795
H -0.9795 -2.3908 3.6580
H -1.6920 -0.2165 -0.1391
H 2.4477 0.1863 -1.0943
C 2.6869 0.5591 2.3669
H -2.6384 1.5297 -3.0008
N 4.9022 -1.2760 0.3770
H -1.3384 1.7567 1.4169
H 2.3101 -0.5620 4.2160
H 0.9720 2.6000 1.1345
H -2.9441 -1.6712 -1.0199
B 0.4759 -1.6918 2.5935
H -2.9411 1.9033 -0.4946
H 3.8162 -0.9745 3.3899
H 5.8614 -1.3629 0.0973
C 2.2403 0.7387 -0.1755
N -2.0644 -0.2294 -2.1659
H -1.6399 2.4971 -1.5220
C -3.5362 -1.9679 -3.0443
H -3.8466 -1.3867 -3.9100
C 2.7743 -0.6891 3.2398
H 3.4247 1.3221 2.6010
H 0.6733 2.8934 -0.5793
H 4.2731 -2.0573 0.3560
H 2.4507 -2.7239 2.5279
C 2.9096 -0.0170 0.9714
O -0.0328 -2.5138 3.5575
H -5.3344 -0.9375 -1.3361
H 1.6884 0.9903 2.4332
H -4.3344 -2.6638 -2.7869
H 0.1323 -0.2896 1.2529
H -4.7579 0.4427 -2.2654
H -1.3472 3.3862 0.7455
O 2.3694 -1.3374 1.0031
H 2.7145 1.7183 -0.2714
C 0.4039 2.2497 0.2732
H -1.4401 0.7349 -3.7863
C 4.4125 -0.0517 0.6604
O 5.0759 0.9705 0.6574
H -4.3495 0.2880 -0.5463
C -4.4912 -0.2611 -1.4761
C -1.8683 1.8429 -0.6753
C -3.2438 -1.0515 -1.8684
C 2.0486 -1.7224 2.3700
N -2.3064 0.6129 -3.2819
C -1.0876 2.3483 0.5337
C -1.4431 0.4097 -0.9988
N 0.7891 0.8635 -0.0033

**CC(C)N(N)[C@@H]1CCCN(C[C@]2(C(N)=O)CC[C@@H](B(O)O)O2)C1, C14H29BN4O4**

Rotational constants (GHz): 0.651, 0.101, 0.096

52
CC(C)N(N)[C@@H]1CCCN(C[C@]2(C(N)=O)CC[C@@H](B(O)O)O2)C1 C14H29BN4O4
H -0.9026 -0.3386 4.9692
H -2.8496 -1.7227 -1.6347
H 2.9146 0.0244 -5.4422
C -1.6774 0.2349 4.4588
H -2.6312 0.0344 4.9413
H 0.8548 -1.3672 -1.6937
C 3.2935 -0.4585 -4.5441
H 1.1976 0.8914 -0.8657
H -2.5978 0.2786 2.5116
C -0.5028 0.7497 2.4688
H -1.3649 -2.2828 -0.8745
H -1.5726 -1.1547 2.7478
C 1.4964 -2.2022 -4.6452
H 0.6402 -1.0106 1.0376
H 0.7744 -2.7905 -4.0803
H -2.2620 2.3076 4.3313
O -1.1887 2.7835 6.7434
H 0.9913 -1.7476 -5.4980
H 2.0280 -1.4284 2.0454
H 2.5777 -1.6007 -2.8954
H -1.5877 -0.2272 -3.1102
O 0.8244 2.0035 5.7981
O 1.5152 0.3039 3.7406
C 0.8263 0.0223 2.7701
N 1.2436 -0.1001 -3.2694
H -0.2587 0.2230 -4.5963
C -1.6794 -0.0944 2.9690
B -0.5053 2.2036 5.7127
H 1.1629 1.5246 5.0188
N 0.6385 0.6170 -4.3331
H 4.0374 -1.2000 -4.8343
H 0.2644 1.8865 0.8465
C 0.3423 -0.5433 -2.1997
C -1.8359 -1.4262 -1.3629
O -0.5524 1.9284 3.2439
H -0.5998 2.9847 7.4742
H 2.2503 -2.8873 -5.0327
H 0.4889 1.5703 -4.0356
C -0.5836 1.2203 1.0092
H -2.4371 -0.5651 0.5148
C -1.3409 1.7301 4.4481
H -1.4903 1.8307 0.9222
N 1.1396 -0.9760 1.9206
H 3.7717 0.2963 -3.9228
C 2.1584 -1.1261 -3.7861
C -1.0473 -1.0345 -2.6075
H -2.4511 0.5703 -0.8372
C -1.8987 -0.2690 -0.3826
C 0.2018 0.5863 -1.1834
N -0.5550 0.1625 -0.0042
H -0.9846 -1.8697 -3.3044
H -0.2768 1.4546 -1.6676

**CC(C)N(N)[C@@H]1CCCN(C[C@]2(C(N)=O)CC[C@H](B(O)O)O2)C1, C14H29BN4O4**

Rotational constants (GHz): 0.397, 0.185, 0.149

52
CC(C)N(N)[C@@H]1CCCN(C[C@]2(C(N)=O)CC[C@H](B(O)O)O2)C1 C14H29BN4O4
H -1.9490 1.8670 1.2104
H -1.5409 -2.8861 0.1811
H 1.2519 -4.3559 0.7908
C 0.9396 -0.2294 1.3586
H 3.1216 2.5952 -1.4154
H 2.4865 1.1262 -2.1237
B 2.8853 -3.0662 -0.0800
H 1.8800 -0.3069 1.9094
C 2.2631 1.2245 -0.0069
H 0.3384 0.5458 1.8513
C 1.8913 -2.9794 2.3378
H -2.3575 3.4544 0.5145
C 0.9605 2.6016 -1.6446
H -2.0182 2.1657 -3.5248
O 0.5202 -2.4739 0.4528
H -0.2822 2.2403 0.0614
H -3.6225 2.3203 1.0018
N -1.4650 2.1836 -1.6182
N -2.0332 -2.2390 0.7691
H -0.1597 -3.0273 3.0385
H -4.0158 1.9334 -2.5758
H 2.7374 -2.2978 2.4328
H -1.8911 0.6680 -2.8871
H 0.3594 0.0069 -1.8876
H 1.9980 1.9701 0.7567
O 3.0532 -1.8910 -0.7029
C 2.2924 1.8907 -1.3696
C -2.6327 2.3995 0.5548
O -1.8350 -0.4653 2.1672
H -3.0329 -2.1644 0.7512
C 1.6218 -3.3276 0.8596
H -4.7979 2.1096 -1.0126
H 2.3192 -1.2450 -0.5341
C -0.1948 1.8688 -0.9586
H 0.9931 3.6296 -1.2812
H -3.8343 3.4411 -1.6688
H -0.7144 -0.1948 -0.5196
C -2.6717 1.8246 -0.8554
C 0.1364 0.3763 -0.8857
H 2.1121 -3.8643 2.9304
C -3.9016 2.3562 -1.5798
C -1.3284 -1.3503 1.4995
H 3.2393 0.8152 0.2595
C 0.5998 -2.2906 2.7747
H -2.7599 0.7258 -0.7845
H 0.7612 2.6325 -2.7138
O 3.8651 -4.0126 -0.2234
C 0.1837 -1.5668 1.4898
N 1.2964 0.1112 -0.0116
H 0.7247 -1.6039 3.6093
N -1.4545 1.5887 -2.9176
H 3.6620 -4.8347 0.2206

**CC(C)N(N)c1cc(N)sc1F, C7H12FN3S**

Rotational constants (GHz): 1.336, 0.558, 0.424

24
CC(C)N(N)c1cc(N)sc1F C7H12FN3S
C 0.6127 -0.6488 0.5086
H -1.3374 -0.2478 -1.5044
F 2.8134 -1.6675 0.4171
C -0.6323 -2.1619 1.8004
H 0.7496 3.2102 -0.0161
C -0.2482 1.3773 -0.5556
H 2.7708 0.4523 -0.7858
N -1.7016 -2.8284 2.4111
H -0.6369 3.4190 -1.0980
H -1.5195 -0.3449 1.1052
H -0.8960 1.4297 0.3193
N 1.8503 0.4499 -1.2015
N 0.8999 0.5571 -0.1467
C -0.6419 -0.9702 1.1450
H 0.8901 2.7803 -1.7249
C -1.0160 0.7705 -1.7244
H -0.3848 0.7527 -2.6125
H -2.5332 -2.2580 2.4247
H -1.8996 1.3666 -1.9507
C 1.5046 -1.6586 0.7207
H 1.7390 -0.4485 -1.6642
S 0.8865 -2.9761 1.6545
H -1.4897 -3.1417 3.3465
C 0.2204 2.7869 -0.8680

**CC(C)N(N)c1nnc(O)o1, C5H10N4O2**

Rotational constants (GHz): 2.326, 0.705, 0.614

21
CC(C)N(N)c1nnc(O)o1 C5H10N4O2
N 0.1816 2.1644 0.9890
N 0.2453 1.2286 -1.5855
H -0.1954 -1.0162 -2.8559
C -0.5166 1.1462 2.7382
H -0.6588 1.4106 4.5637
H 1.7301 -0.9730 0.3939
O -0.8699 0.7092 3.9385
H -0.6927 -1.4515 0.1132
N -0.3920 0.4543 -0.5819
H 1.9074 -0.8455 -1.3648
C -0.1397 -0.9947 -0.7067
H -0.4113 1.9462 -1.8643
C -0.2742 1.0006 0.6653
O -0.7356 0.2769 1.7284
C -0.7088 -1.4891 -2.0217
N 0.0055 2.2611 2.3938
C 1.3404 -1.3187 -0.5641
H 1.4972 -2.3948 -0.6244
H 1.0341 1.7158 -1.1677
H -1.7712 -1.2632 -2.0908
H -0.5754 -2.5673 -2.0962

**CC(C)N(Nc1ncc2c(n1)CC[C@@H]2C(F)F)B(O)O, C11H17BF2N4O2**

Rotational constants (GHz): 0.670, 0.160, 0.153

37
CC(C)N(Nc1ncc2c(n1)CC[C@@H]2C(F)F)B(O)O C11H17BF2N4O2
H -2.7673 -0.3246 2.5074
H 3.3969 1.8747 1.5261
H -4.3926 -0.7156 1.9733
C 2.7473 2.0665 -1.3694
H -3.4997 -2.3007 0.2939
C 1.8048 1.0212 -0.8344
H 3.7312 1.6389 -1.5817
C 1.6560 1.1549 0.5455
F 3.1333 3.6934 -3.0164
F 2.2455 1.8011 -3.6532
B -1.2505 -3.4991 0.3693
C -2.8222 -0.3485 -0.2577
H 1.9760 2.8664 1.8266
C 1.1135 -0.0186 -1.4296
N 0.3262 -0.8328 -0.7182
C 2.8210 3.0819 -0.2054
C 0.2486 -0.5875 0.5890
H 3.7811 3.5882 -0.1640
H -0.6373 -1.1138 2.3125
N -1.5480 -2.1861 0.8291
H -2.1839 0.4510 0.1225
H 2.0532 3.8435 -0.3577
O -2.2558 -4.2221 -0.2170
H -3.8274 0.0578 -0.3690
N 0.8872 0.3723 1.2833
H 0.5968 -3.4478 0.9281
C 2.4942 2.2846 1.0680
C 2.2712 2.7116 -2.6417
C -2.8488 -1.5296 0.7035
C -3.3828 -1.1126 2.0685
H -1.9392 -5.0854 -0.4839
H -2.4493 -0.6507 -1.2332
N -0.5102 -1.4374 1.3662
O -0.0137 -4.0629 0.5172
H -3.4068 -1.9603 2.7518
H 1.2752 3.1482 -2.5579
H 1.1759 -0.2202 -2.4911